## Conformers (calculated, isolated molecules, atoms numbered as in the SMILES, hydrogens last, ±0.4 kJ/mol)

### NC(=O)CC(=O)/C=C\CF

| conformer | shape | energy above the lowest (kJ/mol) |
| --- | --- | --- |
| 1 | H11-N1-C2-O3 -8°; N1-C2-C4-C5 -35°; C2-C4-C5-O6 31°; C4-C5-C7-C8 -178°; C7-C8-C9-F10 180°; hydrogen bond N1-H···O6 1.98 Å | 0.00 |
| 2 | H11-N1-C2-O3 9°; N1-C2-C4-C5 45°; C2-C4-C5-O6 -48°; C4-C5-C7-C8 175°; C7-C8-C9-F10 -177°; hydrogen bond N1-H···O6 2.04 Å | 0.13 |

### CC(=O)/C=C/[C@H]1C[C@H]1NC(C)=O

| conformer | shape | energy above the lowest (kJ/mol) |
| --- | --- | --- |
| 1 | C1-C2-C4-C5 -177°; C4-C5-C6-C7 147°; C7-C8-N9-C10 149°; C8-N9-C10-C11 -179° | 0.00 |
| 2 | C1-C2-C4-C5 0°; C4-C5-C6-C7 145°; C7-C8-N9-C10 153°; C8-N9-C10-C11 -8° | 1.31 |
| 3 | C1-C2-C4-C5 2°; C4-C5-C6-C7 150°; C7-C8-N9-C10 -71°; C8-N9-C10-C11 -172° | 1.48 |
| 4 | C1-C2-C4-C5 -2°; C4-C5-C6-C7 -15°; C7-C8-N9-C10 -79°; C8-N9-C10-C11 -179° | 5.94 |

### CC(=O)/C=C/[C@H]1C[C@@H]1NC(C)=O

| conformer | shape | energy above the lowest (kJ/mol) |
| --- | --- | --- |
| 1 | C1-C2-C4-C5 0°; C4-C5-C6-C7 12°; C7-C8-N9-C10 -140°; C8-N9-C10-C11 -175° | 0.00 |
| 2 | C1-C2-C4-C5 -3°; C4-C5-C6-C7 143°; C7-C8-N9-C10 -152°; C8-N9-C10-C11 -176° | 0.14 |
| 3 | C1-C2-C4-C5 0°; C4-C5-C6-C7 145°; C7-C8-N9-C10 -150°; C8-N9-C10-C11 11° | 2.65 |
| 4 | C1-C2-C4-C5 173°; C4-C5-C6-C7 -109°; C7-C8-N9-C10 -156°; C8-N9-C10-C11 -175° | 5.40 |
| 5 | C1-C2-C4-C5 3°; C4-C5-C6-C7 -96°; C7-C8-N9-C10 -149°; C8-N9-C10-C11 -173° | 6.62 |

### CC(=O)/C=C\[C@H]1C[C@H]1NC(C)=O

| conformer | shape | energy above the lowest (kJ/mol) |
| --- | --- | --- |
| 1 | C1-C2-C4-C5 170°; C4-C5-C6-C7 136°; C7-C8-N9-C10 151°; C8-N9-C10-C11 172° | 0.00 |
| 2 | C1-C2-C4-C5 -177°; C4-C5-C6-C7 148°; C7-C8-N9-C10 -69°; C8-N9-C10-C11 -172° | 0.62 |
| 3 | C1-C2-C4-C5 -179°; C4-C5-C6-C7 150°; C7-C8-N9-C10 -78°; C8-N9-C10-C11 13° | 3.39 |
| 4 | C1-C2-C4-C5 -151°; C4-C5-C6-C7 -148°; C7-C8-N9-C10 -69°; C8-N9-C10-C11 -171°; hydrogen bond N9-H···O3 2.24 Å | 6.74 |
| 5 | C1-C2-C4-C5 -38°; C4-C5-C6-C7 -128°; C7-C8-N9-C10 -163°; C8-N9-C10-C11 -173° | 8.67 |

### O=C(Cc1cc(NC2CC2)n[nH]1)N(c1nc(/C=N/O)cs1)C(F)F

| conformer | shape | energy above the lowest (kJ/mol) |
| --- | --- | --- |
| 1 | O1-C2-C3-C4 35°; C2-C3-C4-C5 145°; C5-C6-N7-C8 -28°; C6-N7-C8-C9 156°; O1-C2-N13-C14 -1°; hydrogen bond N12-H···O1 2.19 Å | 0.00 |
| 2 | O1-C2-C3-C4 -69°; C2-C3-C4-C5 -131°; C5-C6-N7-C8 -167°; C6-N7-C8-C9 141°; O1-C2-N13-C14 0° | 10.88 |
| 3 | O1-C2-C3-C4 -38°; C2-C3-C4-C5 -143°; C5-C6-N7-C8 166°; C6-N7-C8-C9 -70°; O1-C2-N13-C14 1°; hydrogen bond N12-H···O1 2.21 Å | 11.14 |
| 4 | O1-C2-C3-C4 -40°; C2-C3-C4-C5 -142°; C5-C6-N7-C8 -167°; C6-N7-C8-C9 141°; O1-C2-N13-C14 1°; hydrogen bond N12-H···O1 2.22 Å | 11.40 |
| 5 | O1-C2-C3-C4 35°; C2-C3-C4-C5 144°; C5-C6-N7-C8 166°; C6-N7-C8-C9 -72°; O1-C2-N13-C14 0°; hydrogen bond N12-H···O1 2.20 Å | 14.74 |

### O=C(Cc1cc(NC2CC2)n[nH]1)N(c1nc(/C=N\O)cs1)C(F)F

| conformer | shape | energy above the lowest (kJ/mol) |
| --- | --- | --- |
| 1 | O1-C2-C3-C4 -121°; C2-C3-C4-C5 -130°; C5-C6-N7-C8 164°; C6-N7-C8-C9 -136°; O1-C2-N13-C14 178° | 0.00 |
| 2 | O1-C2-C3-C4 -6°; C2-C3-C4-C5 175°; C5-C6-N7-C8 -166°; C6-N7-C8-C9 70°; O1-C2-N13-C14 -180°; hydrogen bond N12-H···O1 2.08 Å | 10.69 |
| 3 | O1-C2-C3-C4 -69°; C2-C3-C4-C5 -133°; C5-C6-N7-C8 -170°; C6-N7-C8-C9 -88°; O1-C2-N13-C14 -1° | 13.13 |
| 4 | O1-C2-C3-C4 -22°; C2-C3-C4-C5 -155°; C5-C6-N7-C8 30°; C6-N7-C8-C9 -156°; O1-C2-N13-C14 -169°; hydrogen bond N12-H···O1 2.14 Å | 15.57 |